Deprotonation enthalpies of CC(=O)NC#[N+][O-], calculated (isolated molecules, 298.15 K, machine-learned potential, ±0.4 kcal/mol):

| ion formed | atom | deprotonation enthalpy (kcal/mol) |
| --- | --- | --- |
| [CH2-]C(=O)NC#[N+][O-] | C | 354.2 |